## Enthalpies of homolysis (computed, gas phase, 298.15 K, some bonds left out, ±0.5 kcal/mol)

### FC1CCN(C(F)(F)F)C1

| bond | radicals formed | enthalpy of homolysis (kcal/mol) |
| --- | --- | --- |
| C-F | F[C](F)N1CCC(F)C1 + [F] | 124.8 |
| C-F | [F] + FC(F)(F)N1C[CH]CC1 | 112.6 |
| C-H | F[C]1CCN(C(F)(F)F)C1 + [H] | 100.2 |
| C-H | FC1[CH]CN(C(F)(F)F)C1 + [H] | 99.6 |
| C-H | FC1C[CH]N(C(F)(F)F)C1 + [H] | 94.4 |
| C-N | FC1CC[N]C1 + F[C](F)F | 94.3 |
| C-H | FC1[CH]N(C(F)(F)F)CC1 + [H] | 92.5 |

### C=C=CCC(=O)OC

| bond | radicals formed | enthalpy of homolysis (kcal/mol) |
| --- | --- | --- |
| C-O | C=C=CC[C]=O + C[O] | 100.0 |
| C-H | [CH2]OC(=O)CC=C=C + [H] | 99.5 |
| C-H | C=C=[C]CC(=O)OC + [H] | 90.0 |
| C-H | [CH]=C=CCC(=O)OC + [H] | 89.7 |
| C-O | C=C=CCC([O])=O + [CH3] | 87.8 |
| C-H | C=C=C[CH]C(=O)OC + [H] | 82.2 |
| C-C | [CH2]C=C=C + CO[C]=O | 80.2 |
| C-C | [CH]=C=C + [CH2]C(=O)OC | 75.2 |

### CC(C)CC(=O)N(C)CC(=O)O

| bond | radicals formed | enthalpy of homolysis (kcal/mol) |
| --- | --- | --- |
| O-H | CC(C)CC(=O)N(C)CC([O])=O + [H] | 110.8 |
| C-O | CC(C)CC(=O)N(C)C[C]=O + [OH] | 109.4 |
| C-H | [CH2]C(C)CC(=O)N(C)CC(=O)O + [H] | 101.9 |
| C-H | C[C](C)CC(=O)N(C)CC(=O)O + [H] | 96.6 |
| C-H | CC(C)[CH]C(=O)N(C)CC(=O)O + [H] | 94.4 |
| C-H | [CH2]N(CC(=O)O)C(=O)CC(C)C + [H] | 94.0 |
| C-N | CC(C)CC(=O)[N]CC(=O)O + [CH3] | 90.7 |
| C-N | CC(C)C[C]=O + C[N]CC(=O)O | 90.7 |
| C-C | [CH3] + C[CH]CC(=O)N(C)CC(=O)O | 89.0 |
| C-C | [CH2]C(C)C + CN([C]=O)CC(=O)O | 87.5 |
| C-H | CC(C)CC(=O)N(C)[CH]C(=O)O + [H] | 86.8 |
| C-N | C[N]C(=O)CC(C)C + [CH2]C(=O)O | 85.7 |
| C-C | C[CH]C + [CH2]C(=O)N(C)CC(=O)O | 85.1 |
| C-C | [CH2]N(C)C(=O)CC(C)C + O=[C]O | 84.2 |

### O=CCC#CCCO

| bond | radicals formed | enthalpy of homolysis (kcal/mol) |
| --- | --- | --- |
| C-C | [C]#CCC=O + [CH2]CO | 127.7 |
| C-C | [CH2]C=O + [C]#CCCO | 117.3 |
| O-H | [O]CCC#CCC=O + [H] | 107.2 |
| C-O | [CH2]CC#CCC=O + [OH] | 97.2 |
| C-H | O=CCC#CC[CH]O + [H] | 97.2 |
| C-H | O=CCC#C[CH]CO + [H] | 90.8 |
| C-H | O=[C]CC#CCCO + [H] | 90.4 |
| C-H | O=C[CH]C#CCCO + [H] | 82.7 |
| C-C | [CH2]C#CCC=O + [CH2]O | 77.9 |
| C-C | [CH]=O + [CH2]C#CCCO | 72.3 |

### CC(Cl)C(F)(F)F

| bond | radicals formed | enthalpy of homolysis (kcal/mol) |
| --- | --- | --- |
| C-F | CC(Cl)[C](F)F + [F] | 125.2 |
| C-H | [CH2]C(Cl)C(F)(F)F + [H] | 102.8 |
| C-H | C[C](Cl)C(F)(F)F + [H] | 97.7 |
| C-C | C[CH]Cl + F[C](F)F | 94.5 |
| C-C | [CH3] + FC(F)(F)[CH]Cl | 90.9 |
| C-Cl | C[CH]C(F)(F)F + [Cl] | 81.9 |

### COC(=O)CNc1cccc(C(C)=O)c1

| bond | radicals formed | enthalpy of homolysis (kcal/mol) |
| --- | --- | --- |
| C-H | COC(=O)CNc1[c]ccc(C(C)=O)c1 + [H] | 113.4 |
| C-H | COC(=O)CNc1[c]c(C(C)=O)ccc1 + [H] | 113.0 |
| C-H | COC(=O)CNc1cc[c]c(C(C)=O)c1 + [H] | 113.0 |
| C-H | COC(=O)CNc1c[c]cc(C(C)=O)c1 + [H] | 112.6 |
| C-O | C[O] + CC(=O)c1cccc(NC[C]=O)c1 | 102.1 |
| C-N | COC(=O)C[NH] + CC(=O)c1c[c]ccc1 | 101.8 |
| C-H | [CH2]OC(=O)CNc1cccc(C(C)=O)c1 + [H] | 99.9 |
| C-C | COC(=O)CNc1c[c]ccc1 + C[C]=O | 98.4 |
| C-H | [CH2]C(=O)c1cccc(NCC(=O)OC)c1 + [H] | 96.6 |
| N-H | COC(=O)C[N]c1cccc(C(C)=O)c1 + [H] | 92.3 |
| C-C | CO[C]=O + [CH2]Nc1cccc(C(C)=O)c1 | 85.2 |
| C-C | COC(=O)CNc1cccc([C]=O)c1 + [CH3] | 85.0 |
| C-H | COC(=O)[CH]Nc1cccc(C(C)=O)c1 + [H] | 79.8 |
| C-N | [CH2]C(=O)OC + CC(=O)c1cccc([NH])c1 | 70.6 |